Computed conformers (isolated molecules, atoms numbered as in the SMILES, hydrogens last, ±0.1 kcal/mol)

O/N=C/[C@]1(/N=C\c2cnnnc2)COC[C@H]1Br

| conformer | shape | ΔE (kcal/mol) |
| --- | --- | --- |
| 1 | H18-O1-N2-C3 -179°; N2-C3-C4-N5 -126°; C3-C4-N5-C6 74°; N5-C6-C7-C8 107° | 0.00 |
| 2 | H18-O1-N2-C3 176°; N2-C3-C4-N5 136°; C3-C4-N5-C6 -36°; N5-C6-C7-C8 -47° | 0.78 |
| 3 | H18-O1-N2-C3 -176°; N2-C3-C4-N5 -127°; C3-C4-N5-C6 16°; N5-C6-C7-C8 60° | 1.06 |
| 4 | H18-O1-N2-C3 -179°; N2-C3-C4-N5 130°; C3-C4-N5-C6 -99°; N5-C6-C7-C8 -130° | 1.42 |

C=CCCC#Cc1cccs1

| conformer | shape | ΔE (kcal/mol) |
| --- | --- | --- |
| 1 | C1-C2-C3-C4 -119°; C2-C3-C4-C5 -63° | 0.00 |
| 2 | C1-C2-C3-C4 -120°; C2-C3-C4-C5 -62° | 0.03 |
| 3 | C1-C2-C3-C4 118°; C2-C3-C4-C5 179° | 0.10 |
| 4 | C1-C2-C3-C4 -117°; C2-C3-C4-C5 65° | 0.22 |
| 5 | C1-C2-C3-C4 -117°; C2-C3-C4-C5 65° | 0.31 |

CC(=O)OCC(=O)C(=O)Cc1ccncc1

| conformer | shape | ΔE (kcal/mol) |
| --- | --- | --- |
| 1 | C1-C2-O4-C5 176°; C2-O4-C5-C6 -70°; O4-C5-C6-O7 -5°; C5-C6-C8-O9 20°; C6-C8-C10-C11 80° | 0.00 |
| 2 | C1-C2-O4-C5 176°; C2-O4-C5-C6 -73°; O4-C5-C6-O7 -2°; C5-C6-C8-O9 -3°; C6-C8-C10-C11 -82° | 0.05 |
| 3 | C1-C2-O4-C5 175°; C2-O4-C5-C6 -74°; O4-C5-C6-O7 -1°; C5-C6-C8-O9 -2°; C6-C8-C10-C11 -81° | 0.05 |
| 4 | C1-C2-O4-C5 -178°; C2-O4-C5-C6 48°; O4-C5-C6-O7 -158°; C5-C6-C8-O9 38°; C6-C8-C10-C11 145° | 0.74 |

CCN(C)c1nn(C#N)c(NC)c1C(=O)Nc1cncc(CO)n1

| conformer | shape | ΔE (kcal/mol) |
| --- | --- | --- |
| 1 | C1-C2-N3-C4 72°; C2-N3-C5-N6 -111°; N7-C10-N11-C12 -21°; C10-C13-C14-O15 15°; C13-C14-N16-C17 179°; hydrogen bond N11-H···O15 2.01 Å; hydrogen bond O23-H···N24 2.01 Å | 0.00 |
| 2 | C1-C2-N3-C4 66°; C2-N3-C5-N6 -21°; N7-C10-N11-C12 19°; C10-C13-C14-O15 -14°; C13-C14-N16-C17 178°; hydrogen bond N11-H···O15 2.01 Å; hydrogen bond O23-H···N24 2.00 Å | 0.83 |
| 3 | C1-C2-N3-C4 62°; C2-N3-C5-N6 112°; N7-C10-N11-C12 21°; C10-C13-C14-O15 -16°; C13-C14-N16-C17 -180°; hydrogen bond N11-H···O15 1.99 Å | 2.20 |
| 4 | C1-C2-N3-C4 67°; C2-N3-C5-N6 -19°; N7-C10-N11-C12 21°; C10-C13-C14-O15 -14°; C13-C14-N16-C17 179°; hydrogen bond N11-H···O15 2.00 Å | 2.50 |
| 5 | C1-C2-N3-C4 70°; C2-N3-C5-N6 -111°; N7-C10-N11-C12 -21°; C10-C13-C14-O15 14°; C13-C14-N16-C17 -178°; hydrogen bond N11-H···O15 2.00 Å | 2.56 |

S[C@H]1N[C@H]1c1cccs1

| conformer | shape | ΔE (kcal/mol) |
| --- | --- | --- |
| 1 | H10-S1-C2-N3 -51°; N3-C4-C5-C6 -7° | 0.00 |
| 2 | H10-S1-C2-N3 -47°; N3-C4-C5-C6 173° | 0.15 |
| 3 | H10-S1-C2-N3 88°; N3-C4-C5-C6 -30° | 0.40 |
| 4 | H10-S1-C2-N3 -73°; N3-C4-C5-C6 -16° | 0.80 |
| 5 | H10-S1-C2-N3 -80°; N3-C4-C5-C6 154° | 1.24 |

CSc1ccccc1C(=O)O[C@]1(C(F)F)CC[C@@H]2NCN[C@H]2N1

| conformer | shape | ΔE (kcal/mol) |
| --- | --- | --- |
| 1 | C1-S2-C3-C4 -4°; C7-C8-C9-O10 -172°; C8-C9-O11-C12 176°; C9-O11-C12-C13 63°; O11-C12-C13-F14 61°; O11 on C12 axial; C13 on C12 equatorial; N19 on C18 equatorial; N21 on C22 equatorial | 0.00 |
| 2 | C1-S2-C3-C4 112°; C7-C8-C9-O10 -5°; C8-C9-O11-C12 -174°; C9-O11-C12-C13 -64°; O11-C12-C13-F14 -163°; O11 on C12 axial; C13 on C12 equatorial; N19 on C18 equatorial; N21 on C22 equatorial; hydrogen bond N23-H···O10 2.21 Å | 1.07 |
| 3 | C1-S2-C3-C4 -98°; C7-C8-C9-O10 136°; C8-C9-O11-C12 175°; C9-O11-C12-C13 64°; O11-C12-C13-F14 64°; O11 on C12 axial; C13 on C12 equatorial; N19 on C18 equatorial; N21 on C22 equatorial | 1.96 |
| 4 | C1-S2-C3-C4 97°; C7-C8-C9-O10 -119°; C8-C9-O11-C12 177°; C9-O11-C12-C13 62°; O11-C12-C13-F14 60°; O11 on C12 axial; C13 on C12 equatorial; N19 on C18 equatorial; N21 on C22 equatorial | 2.09 |
| 5 | C1-S2-C3-C4 -98°; C7-C8-C9-O10 135°; C8-C9-O11-C12 171°; C9-O11-C12-C13 65°; O11-C12-C13-F14 63°; O11 on C12 axial; C13 on C12 equatorial; N19 on C18 equatorial; N21 on C22 equatorial | 2.43 |